Conformers (computed, isolated molecules, atoms numbered as in the SMILES, hydrogens last, machine-learned potential, ±0.1 kcal/mol)

**CC[C@H]1CCCC[C@H]2NN[C@@H]3COCS[C@@]123**

{"conformer": "1", "shape": "C1-C2-C3-C4 58°", "energy_above_the_lowest_kcal_per_mol": 0.00}
{"conformer": "2", "shape": "C1-C2-C3-C4 78°", "energy_above_the_lowest_kcal_per_mol": 0.89}
{"conformer": "3", "shape": "C1-C2-C3-C4 -50°", "energy_above_the_lowest_kcal_per_mol": 2.12}
{"conformer": "4", "shape": "C1-C2-C3-C4 69°; N10 on C11 equatorial; C3 on C16 axial; C8 on C16 equatorial", "energy_above_the_lowest_kcal_per_mol": 3.22}
{"conformer": "5", "shape": "C1-C2-C3-C4 -39°; N10 on C11 equatorial; C3 on C16 axial; C8 on C16 equatorial", "energy_above_the_lowest_kcal_per_mol": 4.70}

**CC[C@H]1CCCC[C@@H]2NN[C@H]3COCS[C@@]123**

{"conformer": "1", "shape": "C1-C2-C3-C4 72°", "energy_above_the_lowest_kcal_per_mol": 0.00}
{"conformer": "2", "shape": "C1-C2-C3-C4 -63°; N10 on C11 equatorial; C3 on C16 equatorial; C8 on C16 axial", "energy_above_the_lowest_kcal_per_mol": 0.24}
{"conformer": "3", "shape": "C1-C2-C3-C4 75°", "energy_above_the_lowest_kcal_per_mol": 2.12}
{"conformer": "4", "shape": "C1-C2-C3-C4 53°", "energy_above_the_lowest_kcal_per_mol": 2.44}
{"conformer": "5", "shape": "C1-C2-C3-C4 -47°", "energy_above_the_lowest_kcal_per_mol": 3.76}